## Bond strengths, calculated (isolated molecules, 298.15 K, machine-learned potential, ±0.02 eV)

### OCC(Cl)C1CCC1

bond  radicals formed                             bond dissociation enthalpy (eV)
C-O   hydroxyl radical ([OH]) + [CH2]C(Cl)C1CCC1  4.123
C-C   [CH2]O + Cl[CH]C1CCC1                       3.719
C-Cl  OC[CH]C1CCC1 + chlorine atom ([Cl])         3.772
C-C   OC[CH]Cl + [CH]1CCC1                        3.980
O-H   [O]CC(Cl)C1CCC1 + hydrogen atom ([H])       4.628
C-H   O[CH]C(Cl)C1CCC1 + hydrogen atom ([H])      4.103
C-H   OC[C](Cl)C1CCC1 + hydrogen atom ([H])       4.247
C-H   OCC(Cl)[C]1CCC1 + hydrogen atom ([H])       4.213
C-H   OCC(Cl)C1[CH]CC1 + hydrogen atom ([H])      4.357
C-H   OCC(Cl)C1C[CH]C1 + hydrogen atom ([H])      4.407

### c1onc2c1NCO2

bond  radicals formed                        bond dissociation enthalpy (eV)
C-H   [c]1onc2c1NCO2 + hydrogen atom ([H])   5.165
N-H   c1onc2c1[N]CO2 + hydrogen atom ([H])   3.408
C-H   [CH]1Nc2conc2O1 + hydrogen atom ([H])  4.026